Geometry and vibrations of FC(F)(F)c1cccc(CCc2ccccc2)c1, C15H13F3 (calculated, gas phase, Å, at the energy minimum)

31
FC(F)(F)c1cccc(CCc2ccccc2)c1 C15H13F3
H 2.675 -0.934 -0.168
C 0.554 -0.481 1.532
C 0.023 0.828 -2.631
H 1.735 -2.248 1.727
F -2.980 2.664 1.974
H -1.525 0.375 -4.049
C 0.906 0.313 -1.688
F -2.404 2.301 -0.067
C -0.836 -0.023 -3.317
C -1.144 1.234 1.608
C -2.479 1.737 1.149
H 0.001 1.891 -2.824
H 1.565 0.981 -1.147
C 0.080 -1.898 -2.113
H -1.340 -0.610 0.530
H 2.333 -0.040 2.643
C -0.705 -0.010 1.167
C -0.340 2.028 2.416
C 0.944 -1.053 -1.415
H 0.236 -2.472 0.833
C 1.829 -1.603 -0.332
H 2.233 -2.570 -0.638
F -3.383 0.754 1.061
H 0.101 -2.962 -1.915
H -1.465 -2.057 -3.592
C 1.355 0.318 2.348
H 1.545 2.163 3.426
C -0.804 -1.389 -3.058
C 1.069 -1.787 0.996
C 0.914 1.560 2.788
H -0.694 2.989 2.756

Frequencies (harmonic, cm-1): 8, 22, 24, 42, 95, 109, 140, 184, 237, 304, 324, 344, 364, 367, 410, 425, 463, 500, 518, 540, 580, 587, 629, 661, 669, 711, 717, 749, 763, 779, 814, 852, 859, 909, 922, 938, 958, 967, 986, 999, 1005, 1018, 1019, 1024, 1050, 1096, 1097, 1117, 1162, 1174, 1176, 1189, 1199, 1207, 1220, 1226, 1240, 1324, 1333, 1345, 1350, 1359, 1367, 1382, 1480, 1488, 1491, 1497, 1530, 1534, 1632, 1644, 1654, 1663, 3041, 3045, 3088, 3098, 3164, 3171, 3171, 3186, 3190, 3196, 3198, 3208, 3217
Zero-point energy: 152.6 kcal/mol
Entropy at 298.15 K (vibrations below 60 cm^-1 counted as 60): 517.0 J/(mol K)
Rotational constants (GHz): 0.570, 0.349, 0.256